Enthalpies of isomers, calculated (isolated molecules, 298.15 K):

C8H13BN4O3 (±1.1 kJ/mol):

| isomer | relative enthalpy (kJ/mol) |
| --- | --- |
| CN(CC=O)[C@H]1C[C@H](B(O)O)c2nn[nH]c21 | 0.0 |
| CN(CC=O)[C@H]1C[C@@H](B(O)O)c2nn[nH]c21 | 2.1 |

C10H15N5O5 (±1.3 kJ/mol):

| isomer | relative enthalpy (kJ/mol) |
| --- | --- |
| CN[C@H]1[C@H]([N+](=O)[O-])[C@@H](C(=O)O)C[C@H]1NCc1ncno1 | 0.0 |
| CN[C@H]1[C@H]([N+](=O)[O-])[C@H](C(=O)O)C[C@H]1NCc1ncno1 | 6.9 |
| CN[C@H]1[C@H]([N+](=O)[O-])[C@@H](C(=O)O)C[C@@H]1NCc1ncno1 | 8.2 |
| CN[C@H]1[C@H]([N+](=O)[O-])[C@H](C(=O)O)C[C@@H]1NCc1ncno1 | 12.9 |

C12H20N6O5 (±4 kJ/mol):

| isomer | relative enthalpy (kJ/mol) |
| --- | --- |
| O=C(NCCOc1ncon1)[C@]1(NO)CN(CO)[C@@H]2NCC[C@@H]21 | 0.0 |
| CC(=O)N[C@H]1[C@H]([N+](=O)[O-])[C@@H](/C=N/O)C[C@@H]1NC(=O)N[C@@H]1CCN1 | 60.7 |
| CNC[C@](C)(C[N+](=O)[O-])c1nc(C(=O)C/C=N\O)nn1CCO | 178.2 |

C13H17N (±1 kJ/mol):

| isomer | relative enthalpy (kJ/mol) |
| --- | --- |
| NCc1cccc(/C=C/CC2CC2)c1 | 0.0 |
| NCc1cccc(/C=C\CC2CC2)c1 | 7.8 |

C9H10N2O4 (±3 kJ/mol):

| isomer | relative enthalpy (kJ/mol) |
| --- | --- |
| Nc1ccc([C@H](NC(=O)O)C(=O)O)cc1 | 0.0 |
| COc1ccc(NC(=O)NC(=O)O)cc1 | 31.4 |
| O=C(O)CNC(=O)NOc1ccccc1 | 210.5 |
| O=C(NC[N+](=O)[O-])OCc1ccccc1 | 357.0 |
| O=C(NCc1ccccc1)OC[N+](=O)[O-] | 362.2 |
| CC(=O)ONC(=O)NOc1ccccc1 | 391.0 |
| N[C@H](C(=O)OCc1ccccc1)[N+](=O)[O-] | 396.2 |
| NC(=O)COCc1ccc([N+](=O)[O-])cc1 | 403.0 |
| N[C@H](C(=O)OC[N+](=O)[O-])c1ccccc1 | 406.2 |
| O=CN(CO)Cc1ccc([N+](=O)[O-])cc1 | 407.9 |
| N=C(CO)OCc1ccc([N+](=O)[O-])cc1 | 456.9 |
| CC(=O)ONCc1ccc([N+](=O)[O-])cc1 | 519.1 |

C9H7F3OS (±1 kJ/mol):

| isomer | relative enthalpy (kJ/mol) |
| --- | --- |
| C=C(/C=C/c1cccs1)OC(F)(F)F | 0.0 |
| C=C(/C=C\c1cccs1)OC(F)(F)F | 24.5 |

C5H12BN3O3 (±0.9 kJ/mol):

| isomer | relative enthalpy (kJ/mol) |
| --- | --- |
| O/N=C/[C@H]1C[C@@H](B(O)O)NCN1 | 0.0 |
| O/N=C\[C@H]1C[C@@H](B(O)O)NCN1 | 0.6 |
| O/N=C\[C@H]1C[C@H](B(O)O)NCN1 | 13.9 |
| O/N=C/[C@H]1C[C@H](B(O)O)NCN1 | 16.3 |

C7H13NO4 (±0.9 kJ/mol):

| isomer | relative enthalpy (kJ/mol) |
| --- | --- |
| COC(=O)[C@H]1CCOC[C@H](N)O1 | 0.0 |
| COC(=O)[C@H]1CCOC[C@@H](N)O1 | 4.7 |